Effects of one substituent, computed (isolated molecules, 298.15 K, ±2 kJ/mol)

**Bond dissociation enthalpy**

{"substituent": "chloro", "molecule": "O=CCNC(=O)NCCl", "product": "O=[C]NCC=O + [NH]CCl", "bond_dissociation_enthalpy_kj_per_mol": 399.3}
{"substituent": "cyclopropyl", "molecule": "O=CCNC(=O)NCC1CC1", "product": "O=[C]NCC=O + [NH]CC1CC1", "bond_dissociation_enthalpy_kj_per_mol": 398.0}
{"substituent": "acetyl", "molecule": "CC(=O)CNC(=O)NCC=O", "product": "CC(=O)C[NH] + O=[C]NCC=O", "bond_dissociation_enthalpy_kj_per_mol": 401.9}
{"substituent": "trifluoromethyl", "molecule": "O=CCNC(=O)NCC(F)(F)F", "product": "O=[C]NCC=O + [NH]CC(F)(F)F", "bond_dissociation_enthalpy_kj_per_mol": 401.3}
{"substituent": "bromo", "molecule": "O=CCNC(=O)NCBr", "product": "O=[C]NCC=O + [NH]CBr", "bond_dissociation_enthalpy_kj_per_mol": 400.9}
{"substituent": "acetoxy", "molecule": "CC(=O)OCNC(=O)NCC=O", "product": "CC(=O)OC[NH] + O=[C]NCC=O", "bond_dissociation_enthalpy_kj_per_mol": 410.2}
{"substituent": "fluoro", "molecule": "O=CCNC(=O)NCF", "product": "O=[C]NCC=O + [NH]CF", "bond_dissociation_enthalpy_kj_per_mol": 397.4}
{"substituent": "carbamoyl", "molecule": "NC(=O)CNC(=O)NCC=O", "product": "[NH]CC(N)=O + O=[C]NCC=O", "bond_dissociation_enthalpy_kj_per_mol": 395.9}
{"substituent": "methoxycarbonyl", "molecule": "COC(=O)CNC(=O)NCC=O", "product": "COC(=O)C[NH] + O=[C]NCC=O", "bond_dissociation_enthalpy_kj_per_mol": 397.7}
{"substituent": "H", "molecule": "CNC(=O)NCC=O", "product": "C[NH] + O=[C]NCC=O", "bond_dissociation_enthalpy_kj_per_mol": 396.1}
{"substituent": "mercapto", "molecule": "O=CCNC(=O)NCS", "product": "O=[C]NCC=O + [NH]CS", "bond_dissociation_enthalpy_kj_per_mol": 400.1}
{"substituent": "methoxy", "molecule": "COCNC(=O)NCC=O", "product": "COC[NH] + O=[C]NCC=O", "bond_dissociation_enthalpy_kj_per_mol": 402.2}

{"substituent": "H", "molecule": "C=C=CCC(C)(C)C", "product": "C=C=[C]CC(C)(C)C + [H]", "bond_dissociation_enthalpy_kj_per_mol": 363.7}
{"substituent": "4-aminophenyl", "molecule": "CC(C)(C)CC=C=Cc1ccc(N)cc1", "product": "CC(C)(C)C[C]=C=Cc1ccc(N)cc1 + [H]", "bond_dissociation_enthalpy_kj_per_mol": 333.7}
{"substituent": "trifluoromethyl", "molecule": "CC(C)(C)CC=C=CC(F)(F)F", "product": "CC(C)(C)C[C]=C=CC(F)(F)F + [H]", "bond_dissociation_enthalpy_kj_per_mol": 365.9}
{"substituent": "2-thienyl", "molecule": "CC(C)(C)CC=C=Cc1cccs1", "product": "CC(C)(C)C[C]=C=Cc1cccs1 + [H]", "bond_dissociation_enthalpy_kj_per_mol": 329.4}
{"substituent": "vinyl", "molecule": "C=CC=C=CCC(C)(C)C", "product": "C=CC=C=[C]CC(C)(C)C + [H]", "bond_dissociation_enthalpy_kj_per_mol": 335.7}
{"substituent": "cyclobutyl", "molecule": "CC(C)(C)CC=C=CC1CCC1", "product": "CC(C)(C)C[C]=C=CC1CCC1 + [H]", "bond_dissociation_enthalpy_kj_per_mol": 358.7}
{"substituent": "2-oxopropyl", "molecule": "CC(=O)CC=C=CCC(C)(C)C", "product": "CC(=O)CC=C=[C]CC(C)(C)C + [H]", "bond_dissociation_enthalpy_kj_per_mol": 364.2}
{"substituent": "trifluoromethoxy", "molecule": "CC(C)(C)CC=C=COC(F)(F)F", "product": "CC(C)(C)C[C]=C=COC(F)(F)F + [H]", "bond_dissociation_enthalpy_kj_per_mol": 357.1}

**Deprotonation enthalpy**

{"substituent": "cyclopropyl", "molecule": "O=S(=O)(CCO)NCC1CC1", "product": "O=S(=O)(CCO)[N-]CC1CC1", "deprotonation_enthalpy_kj_per_mol": 1413.4}
{"substituent": "nitro", "molecule": "O=[N+]([O-])CNS(=O)(=O)CCO", "product": "O=[N+]([O-])C[N-]S(=O)(=O)CCO", "deprotonation_enthalpy_kj_per_mol": 1351.2}
{"substituent": "carbamoyl", "molecule": "NC(=O)CNS(=O)(=O)CCO", "product": "NC(=O)C[N-]S(=O)(=O)CCO", "deprotonation_enthalpy_kj_per_mol": 1386.2}
{"substituent": "ethynyl", "molecule": "C#CCNS(=O)(=O)CCO", "product": "C#CC[N-]S(=O)(=O)CCO", "deprotonation_enthalpy_kj_per_mol": 1403.0}
{"substituent": "formyl", "molecule": "O=CCNS(=O)(=O)CCO", "product": "O=CC[N-]S(=O)(=O)CCO", "deprotonation_enthalpy_kj_per_mol": 1390.7}
{"substituent": "aminomethyl", "molecule": "NCCNS(=O)(=O)CCO", "product": "NCC[N-]S(=O)(=O)CCO", "deprotonation_enthalpy_kj_per_mol": 1418.1}
{"substituent": "mercapto", "molecule": "O=S(=O)(CCO)NCS", "product": "O=S(=O)(CCO)[N-]CS", "deprotonation_enthalpy_kj_per_mol": 1394.1}
{"substituent": "benzyl", "molecule": "O=S(=O)(CCO)NCCc1ccccc1", "product": "O=S(=O)(CCO)[N-]CCc1ccccc1", "deprotonation_enthalpy_kj_per_mol": 1416.4}
{"substituent": "acetamido", "molecule": "CC(=O)NCNS(=O)(=O)CCO", "product": "CC(=O)NC[N-]S(=O)(=O)CCO", "deprotonation_enthalpy_kj_per_mol": 1390.2}
{"substituent": "methoxycarbonyl", "molecule": "COC(=O)CNS(=O)(=O)CCO", "product": "COC(=O)C[N-]S(=O)(=O)CCO", "deprotonation_enthalpy_kj_per_mol": 1405.7}
{"substituent": "hydroxymethyl", "molecule": "O=S(=O)(CCO)NCCO", "product": "O=S(=O)(CCO)[N-]CCO", "deprotonation_enthalpy_kj_per_mol": 1393.2}
{"substituent": "methoxy", "molecule": "COCNS(=O)(=O)CCO", "product": "COC[N-]S(=O)(=O)CCO", "deprotonation_enthalpy_kj_per_mol": 1410.8}